**Reaction enthalpies from bond strengths, computed (gas phase, 298.15 K, bond dissociation enthalpies in kJ/mol, ±2 kJ/mol)**

c1nc(C2CC2)co1 + ClCl -> Clc1nc(C2CC2)co1 + Cl
Broken: C-H in c1nc(C2CC2)co1 489, Cl-Cl in ClCl 242
Formed: C-Cl in Clc1nc(C2CC2)co1 404, H-Cl in Cl 431
ΔH = 731 - 835 = -104 kJ/mol

O=C(CCF)NO + N -> NCF + CC(=O)NO
Broken: C-C in O=C(CCF)NO 368, N-H in N 449
Formed: C-N in NCF 401, C-H in CC(=O)NO 411
ΔH = 817 - 812 = 5 kJ/mol